Calculated conformers (gas phase, atoms numbered as in the SMILES, hydrogens last, ±0.1 kcal/mol)

**C#CCO[SiH2]c1cccs1**

conformer,shape,ΔE (kcal/mol)
1,C2-C3-O4-Si5 -59°; C3-O4-Si5-C6 -46°; O4-Si5-C6-C7 115°,0.00
2,C2-C3-O4-Si5 58°; C3-O4-Si5-C6 46°; O4-Si5-C6-C7 72°,0.31
3,C2-C3-O4-Si5 83°; C3-O4-Si5-C6 -59°; O4-Si5-C6-C7 106°,0.78
4,C2-C3-O4-Si5 -110°; C3-O4-Si5-C6 50°; O4-Si5-C6-C7 50°,1.36
5,C2-C3-O4-Si5 -113°; C3-O4-Si5-C6 48°; O4-Si5-C6-C7 44°,1.36

18
C#CCO[SiH2]c1cccs1 conformer 1, 0.00 kcal/mol
C 1.50 -2.39 1.80
C 0.39 -2.21 1.38
C -0.95 -1.97 0.83
O -0.98 -2.00 -0.59
Si -0.09 -0.98 -1.52
C -0.20 0.75 -0.91
C 0.82 1.51 -0.38
C 0.42 2.80 0.04
C -0.91 3.02 -0.17
S -1.67 1.66 -0.87
H 2.48 -2.56 2.18
H -1.63 -2.74 1.18
H -1.32 -1.00 1.19
H 1.35 -1.32 -1.51
H -0.66 -1.14 -2.87
H 1.83 1.13 -0.30
H 1.09 3.53 0.47
H -1.48 3.91 0.05

18
C#CCO[SiH2]c1cccs1 conformer 2, 0.31 kcal/mol
C 1.91 0.57 -2.84
C 1.89 -0.20 -1.92
C 1.85 -1.12 -0.78
O 2.12 -0.47 0.45
Si 1.23 0.79 1.01
C -0.58 0.46 0.83
C -1.37 -0.42 1.54
C -2.72 -0.45 1.12
C -2.95 0.41 0.08
S -1.53 1.24 -0.37
H 1.92 1.25 -3.66
H 2.60 -1.90 -0.90
H 0.87 -1.60 -0.74
H 1.52 2.04 0.28
H 1.60 0.91 2.43
H -0.98 -1.02 2.35
H -3.48 -1.07 1.56
H -3.88 0.59 -0.44

18
C#CCO[SiH2]c1cccs1 conformer 3, 0.78 kcal/mol
C 1.35 2.19 -0.88
C 0.48 2.23 -0.04
C -0.58 2.28 0.97
O -1.74 1.57 0.57
Si -1.88 -0.06 0.76
C -0.57 -1.00 -0.14
C 0.51 -1.63 0.44
C 1.40 -2.21 -0.50
C 0.98 -2.02 -1.79
S -0.48 -1.14 -1.85
H 2.11 2.14 -1.62
H -0.87 3.31 1.13
H -0.19 1.89 1.91
H -3.22 -0.37 0.26
H -1.71 -0.41 2.18
H 0.66 -1.67 1.51
H 2.30 -2.75 -0.24
H 1.45 -2.35 -2.70

18
C#CCO[SiH2]c1cccs1 conformer 4, 1.36 kcal/mol
C -0.52 1.84 -2.57
C -1.11 0.93 -2.05
C -1.84 -0.18 -1.44
O -2.25 0.14 -0.12
Si -1.58 -0.57 1.20
C 0.27 -0.49 1.11
C 1.07 0.59 0.86
C 2.46 0.28 0.87
C 2.69 -1.04 1.13
S 1.23 -1.90 1.35
H 0.01 2.64 -3.02
H -2.73 -0.40 -2.03
H -1.20 -1.07 -1.46
H -2.12 0.18 2.34
H -1.94 -2.00 1.29
H 0.68 1.58 0.66
H 3.24 1.00 0.69
H 3.64 -1.55 1.19

**O=C(CCO)C(=O)C1CC1**

conformer,shape,ΔE (kcal/mol)
1,O1-C2-C3-C4 -4°; C2-C3-C4-O5 63°; C3-C4-O5-H15 -68°; O1-C2-C6-O7 174°; C2-C6-C8-C9 -148°; hydrogen bond O5-H···O1 2.20 Å,0.00
2,O1-C2-C3-C4 105°; C2-C3-C4-O5 89°; C3-C4-O5-H15 -45°; O1-C2-C6-O7 -164°; C2-C6-C8-C9 -145°; hydrogen bond O5-H···O7 1.90 Å,1.57
3,O1-C2-C3-C4 0°; C2-C3-C4-O5 180°; C3-C4-O5-H15 179°; O1-C2-C6-O7 180°; C2-C6-C8-C9 147°,2.21

**COC(=O)CCC[C@@H]1CO1**

conformer,shape,ΔE (kcal/mol)
1,C1-O2-C3-O4 0°; O2-C3-C5-C6 169°; C3-C5-C6-C7 -65°; C5-C6-C7-C8 -60°; C6-C7-C8-C9 149°,0.00
2,C1-O2-C3-O4 -1°; O2-C3-C5-C6 148°; C3-C5-C6-C7 -78°; C5-C6-C7-C8 62°; C6-C7-C8-C9 -97°,0.55
3,C1-O2-C3-O4 0°; O2-C3-C5-C6 176°; C3-C5-C6-C7 -180°; C5-C6-C7-C8 -63°; C6-C7-C8-C9 151°,0.65
4,C1-O2-C3-O4 1°; O2-C3-C5-C6 65°; C3-C5-C6-C7 59°; C5-C6-C7-C8 64°; C6-C7-C8-C9 -98°,0.89
5,C1-O2-C3-O4 1°; O2-C3-C5-C6 -170°; C3-C5-C6-C7 67°; C5-C6-C7-C8 63°; C6-C7-C8-C9 136°,0.89

**COCN(C)/C=C/OC(F)(F)F**

conformer,shape,ΔE (kcal/mol)
1,C1-O2-C3-N4 67°; O2-C3-N4-C5 60°; C3-N4-C6-C7 156°; C6-C7-O8-C9 -113°; C7-O8-C9-F10 63°,0.00
2,C1-O2-C3-N4 -178°; O2-C3-N4-C5 68°; C3-N4-C6-C7 150°; C6-C7-O8-C9 -116°; C7-O8-C9-F10 -57°,0.89
3,C1-O2-C3-N4 68°; O2-C3-N4-C5 -159°; C3-N4-C6-C7 151°; C6-C7-O8-C9 125°; C7-O8-C9-F10 58°,1.90
4,C1-O2-C3-N4 -67°; O2-C3-N4-C5 159°; C3-N4-C6-C7 -148°; C6-C7-O8-C9 123°; C7-O8-C9-F10 59°,1.95

**COCN(C)/C=C\OC(F)(F)F**

conformer,shape,ΔE (kcal/mol)
1,C1-O2-C3-N4 -67°; O2-C3-N4-C5 -60°; C3-N4-C6-C7 -160°; C6-C7-O8-C9 117°; C7-O8-C9-F10 178°,0.00
2,C1-O2-C3-N4 67°; O2-C3-N4-C5 62°; C3-N4-C6-C7 158°; C6-C7-O8-C9 125°; C7-O8-C9-F10 -63°,0.40
3,C1-O2-C3-N4 173°; O2-C3-N4-C5 71°; C3-N4-C6-C7 -8°; C6-C7-O8-C9 138°; C7-O8-C9-F10 180°,1.15
4,C1-O2-C3-N4 178°; O2-C3-N4-C5 -69°; C3-N4-C6-C7 -163°; C6-C7-O8-C9 128°; C7-O8-C9-F10 177°,1.20
5,C1-O2-C3-N4 -69°; O2-C3-N4-C5 -57°; C3-N4-C6-C7 17°; C6-C7-O8-C9 161°; C7-O8-C9-F10 -61°,1.87

**CP(C)c1c[nH]c(=O)nc1N**

conformer,shape,ΔE (kcal/mol)
1,C1-P2-C4-C5 60°; N9-C10-N11-H20 172°,0.00
2,C1-P2-C4-C5 128°; N9-C10-N11-H20 10°,1.35